Computed isomers of C8H14F2 (isolated molecules, 298.15 K, from a machine-learned potential, ±0.8 kJ/mol):

| isomer | enthalpy above the lowest of these (kJ/mol) |
| --- | --- |
| CC(C)(C)C/C=C/C(F)F | 0 |
| CC(C)(C)C/C=C\C(F)F | 7 |